Computed conformers (isolated molecules, atoms numbered as in the SMILES, hydrogens last, from a machine-learned potential, ±0.004 eV)

C[C@H]([C@H]1C[C@@H](O)CNc2cncnc21)C(C)(C)C

conformer: shape | ΔE (eV)
- 1: C1-C2-C3-C4 -39°; C4-C5-O6-H27 -50°; C1-C2-C15-C16 -165° | 0.000
- 2: C1-C2-C3-C4 -45°; C4-C5-O6-H27 60°; C1-C2-C15-C16 73° | 0.039
- 3: C1-C2-C3-C4 -45°; C4-C5-O6-H27 -43°; C1-C2-C15-C16 -166° | 0.088
- 4: C1-C2-C3-C4 7°; C4-C5-O6-H27 -51°; C1-C2-C15-C16 61° | 0.108

O=[N+]([O-])CCCP(=O)(O)O

- 1: O1-N2-C4-C5 -89°; N2-C4-C5-C6 -59°; C4-C5-C6-P7 -64°; C5-C6-P7-O8 -52°; C6-P7-O9-H17 16°; hydrogen bond O9-H···O3 1.87 Å | 0.000
- 2: O1-N2-C4-C5 79°; N2-C4-C5-C6 67°; C4-C5-C6-P7 75°; C5-C6-P7-O8 -46°; C6-P7-O9-H17 114° | 0.037
- 3: O1-N2-C4-C5 -60°; N2-C4-C5-C6 -59°; C4-C5-C6-P7 -173°; C5-C6-P7-O8 56°; C6-P7-O9-H17 154° | 0.057
- 4: O1-N2-C4-C5 -79°; N2-C4-C5-C6 -179°; C4-C5-C6-P7 -68°; C5-C6-P7-O8 59°; C6-P7-O9-H17 -136° | 0.062
- 5: O1-N2-C4-C5 -169°; N2-C4-C5-C6 89°; C4-C5-C6-P7 -65°; C5-C6-P7-O8 -174°; C6-P7-O9-H17 66°; hydrogen bond O9-H···O3 1.91 Å | 0.063

18
O=[N+]([O-])CCCP(=O)(O)O conformer 1, 0.000 eV
O 3.065 0.177 -1.145
N 1.860 0.296 -1.222
O 1.151 -0.329 -2.015
C 1.182 1.213 -0.257
C 0.808 0.437 1.000
C -0.114 -0.763 0.780
P -1.742 -0.319 0.152
O -2.435 0.703 0.930
O -1.537 0.070 -1.361
O -2.497 -1.719 0.114
H 0.314 1.617 -0.769
H 1.902 1.992 -0.035
H 0.318 1.148 1.666
H 1.724 0.105 1.487
H -0.295 -1.247 1.740
H 0.338 -1.514 0.129
H -0.693 -0.213 -1.749
H -3.349 -1.654 0.555

18
O=[N+]([O-])CCCP(=O)(O)O conformer 2, 0.037 eV
O -2.802 1.775 1.016
N -2.075 1.441 0.092
O -2.453 0.915 -0.945
C -0.606 1.642 0.273
C -0.066 0.514 1.141
C -0.121 -0.854 0.453
P 1.149 -1.039 -0.792
O 1.332 0.083 -1.713
O 0.827 -2.414 -1.520
O 2.405 -1.385 0.114
H -0.161 1.641 -0.716
H -0.496 2.601 0.768
H -0.636 0.484 2.069
H 0.963 0.763 1.404
H -1.084 -1.009 -0.036
H 0.009 -1.658 1.178
H 0.580 -2.261 -2.437
H 3.235 -1.239 -0.350

18
O=[N+]([O-])CCCP(=O)(O)O conformer 3, 0.057 eV
O -1.826 -1.221 2.132
N -0.616 -1.379 2.195
O -0.048 -2.456 2.289
C 0.231 -0.148 2.126
C -0.011 0.574 0.814
C 0.316 -0.299 -0.395
P 0.229 0.630 -1.917
O 1.066 1.825 -2.009
O -1.332 0.891 -2.033
O 0.541 -0.452 -3.039
H 1.255 -0.487 2.235
H -0.065 0.463 2.975
H 0.618 1.464 0.808
H -1.049 0.901 0.772
H 1.332 -0.693 -0.330
H -0.363 -1.150 -0.471
H -1.527 1.684 -2.540
H 1.249 -0.147 -3.613

18
O=[N+]([O-])CCCP(=O)(O)O conformer 4, 0.062 eV
O -3.291 -0.442 -0.309
N -2.566 -1.294 0.183
O -2.862 -2.470 0.335
C -1.195 -0.867 0.583
C -0.329 -0.811 -0.667
C 1.113 -0.412 -0.350
P 1.283 1.274 0.219
O 0.556 1.659 1.429
O 2.858 1.443 0.334
O 0.871 2.093 -1.077
H -0.838 -1.610 1.289
H -1.290 0.105 1.058
H -0.766 -0.108 -1.375
H -0.327 -1.795 -1.136
H 1.736 -0.518 -1.239
H 1.540 -1.055 0.422
H 3.094 1.898 1.148
H 0.415 2.909 -0.849

Cc1ccc([C@H](Cl)CCC(C)(C)C)cc1

- 1: C4-C5-C6-Cl7 -115°; C5-C6-C8-C9 -63°; C6-C8-C9-C10 -179°; C8-C9-C10-C11 60° | 0.000
- 2: C4-C5-C6-Cl7 -121°; C5-C6-C8-C9 -174°; C6-C8-C9-C10 175°; C8-C9-C10-C11 59° | 0.016
- 3: C4-C5-C6-Cl7 32°; C5-C6-C8-C9 57°; C6-C8-C9-C10 174°; C8-C9-C10-C11 176° | 0.041
- 4: C4-C5-C6-Cl7 37°; C5-C6-C8-C9 60°; C6-C8-C9-C10 177°; C8-C9-C10-C11 61° | 0.041
- 5: C4-C5-C6-Cl7 -116°; C5-C6-C8-C9 -61°; C6-C8-C9-C10 -93°; C8-C9-C10-C11 57° | 0.078

NCNC(=O)[C@H](CS)Cc1ccccc1

- 1: H16-N1-C2-N3 168°; N1-C2-N3-C4 128°; C2-N3-C4-O5 13°; N3-C4-C6-C7 -133°; C4-C6-C7-S8 64° | 0.000
- 2: H16-N1-C2-N3 54°; N1-C2-N3-C4 68°; C2-N3-C4-O5 8°; N3-C4-C6-C7 -119°; C4-C6-C7-S8 -73° | 0.019
- 3: H16-N1-C2-N3 73°; N1-C2-N3-C4 -73°; C2-N3-C4-O5 -7°; N3-C4-C6-C7 145°; C4-C6-C7-S8 -66° | 0.121
- 4: H16-N1-C2-N3 66°; N1-C2-N3-C4 77°; C2-N3-C4-O5 172°; N3-C4-C6-C7 -126°; C4-C6-C7-S8 174° | 0.176
- 5: H16-N1-C2-N3 -60°; N1-C2-N3-C4 175°; C2-N3-C4-O5 -2°; N3-C4-C6-C7 -99°; C4-C6-C7-S8 -68° | 0.195

O=[N+]([O-])c1ccc(-c2cc(CCO)n[nH]2)cc1

- 1: O1-N2-C4-C5 179°; C6-C7-C8-C9 28°; C9-C10-C11-C12 157°; C10-C11-C12-O13 67°; C11-C12-O13-H25 -61°; hydrogen bond O13-H···N14 2.08 Å | 0.000
- 2: O1-N2-C4-C5 178°; C6-C7-C8-C9 26°; C9-C10-C11-C12 -146°; C10-C11-C12-O13 -68°; C11-C12-O13-H25 57°; hydrogen bond O13-H···N14 2.06 Å | 0.002
- 3: O1-N2-C4-C5 -1°; C6-C7-C8-C9 22°; C9-C10-C11-C12 -88°; C10-C11-C12-O13 61°; C11-C12-O13-H25 -63° | 0.063
- 4: O1-N2-C4-C5 179°; C6-C7-C8-C9 22°; C9-C10-C11-C12 -66°; C10-C11-C12-O13 67°; C11-C12-O13-H25 -177° | 0.081
- 5: O1-N2-C4-C5 -179°; C6-C7-C8-C9 156°; C9-C10-C11-C12 -100°; C10-C11-C12-O13 178°; C11-C12-O13-H25 177° | 0.111

C=Cc1cnccc1Cc1ccccc1

- 1: C1-C2-C3-C4 -35°; C7-C8-C9-C10 -105°; C8-C9-C10-C11 -134° | 0.000
- 2: C1-C2-C3-C4 -30°; C7-C8-C9-C10 111°; C8-C9-C10-C11 134° | 0.013
- 3: C1-C2-C3-C4 -34°; C7-C8-C9-C10 0°; C8-C9-C10-C11 -90° | 0.018
- 4: C1-C2-C3-C4 -34°; C7-C8-C9-C10 -83°; C8-C9-C10-C11 142° | 0.037
- 5: C1-C2-C3-C4 39°; C7-C8-C9-C10 -47°; C8-C9-C10-C11 -63° | 0.055